Reaction energies, computed (isolated molecules, 298.15 K, ±0.5 to 1 kcal/mol)

reaction: ΔH (kcal/mol) | ΔG (kcal/mol)
CC(=O)NC1CCC(S)C1 + water, O = acetic acid, CC(=O)O + NC1CCC(S)C1: 6.1 | 5.0
CC(=O)NC1CCC(S)C1 + methane, C = ethane, CC + O=CNC1CCC(S)C1: 9.3 | 9.1
CC(=O)NC1CCC(S)C1 + chlorine, ClCl = CC(=O)NC1CC(S)CC1Cl + hydrogen chloride, Cl: -30.5 | -30.1
CC(=O)NC1CCC(S)C1 + chlorine, ClCl = CC(=O)NC1(Cl)CCC(S)C1 + hydrogen chloride, Cl: -30.2 | -29.4
CCC1CC(C(=O)OC)CO1 + methane, C = CCC1CC(C)CO1 + methyl formate, COC=O: 9.2 | 6.6
CCC1CC(C(=O)OC)CO1 + chlorine, ClCl = CCC1(Cl)CC(C(=O)OC)CO1 + hydrogen chloride, Cl: -36.1 | -35.2
CCC1CC(C(=O)OC)CO1 + chlorine, ClCl = CCC1OCC(C(=O)OC)C1Cl + hydrogen chloride, Cl: -28.7 | -28.2
CCC1CC(C(=O)OC)CO1 + water, O = CCC1CC(C(=O)O)CO1 + methanol, CO: 5.0 | 3.7
CC1CCC1OCCOC1(C(=O)O)CCCN1C + chlorine, ClCl = CC1CCC1OCCOC1(C(=O)O)C(Cl)CCN1C + hydrogen chloride, Cl: -22.8 | -22.2
CC1CCC1OCCOC1(C(=O)O)CCCN1C + chlorine, ClCl = CC1CCC1OCCOC1(C(=O)O)CC(Cl)CN1C + hydrogen chloride, Cl: -24.3 | -23.7
CC1CCC1OCCOC1(C(=O)O)CCCN1C + methane, C = CCOC1CCC1C + COC1(C(=O)O)CCCN1C: 7.7 | 3.7
CC1CCC1OCCOC1(C(=O)O)CCCN1C + methylamine, CN = CNC(=O)C1(OCCOC2CCC2C)CCCN1C + water, O: -7.6 | -6.8
CC1CCC1OCCOC1(C(=O)O)CCCN1C + methanol, CO = COC(=O)C1(OCCOC2CCC2C)CCCN1C + water, O: -2.0 | -1.2
CC1CCC1OCCOC1(C(=O)O)CCCN1C + hydrogen, [H][H] = CCC(C)COCCOC1(C(=O)O)CCCN1C: -29.1 | -22.4
CC1CCC1OCCOC1(C(=O)O)CCCN1C = CC1CCC1OCCOC1CCCN1C + carbon dioxide, O=C=O: -5.2 | -17.2
CC1CCC1OCCOC1(C(=O)O)CCCN1C + hydrogen, [H][H] = CCC(CC)OCCOC1(C(=O)O)CCCN1C: -28.7 | -21.9
N#CC1=NNCC1 + hydrogen, [H][H] = N#CC1CCNN1: -11.7 | -3.4
N#CC1=NNCC1 + chlorine, ClCl = N#CC1=NNC(Cl)C1 + hydrogen chloride, Cl: -32.3 | -31.8
N#CC1=NNCC1 + methane, C = hydrogen cyanide, C#N + CC1=NNCC1: 5.0 | 4.5
N#CC1=NNCC1 + chlorine, ClCl = N#CC1=NNCC1Cl + hydrogen chloride, Cl: -27.2 | -26.7
N#CC1=NNCC1 + water, O = NC(=O)C1=NNCC1: -22.9 | -11.9
CN(C)c1cc([N+](=O)[O-])[nH]n1 + 3 hydrogen, [H][H] = CN(C)c1cc(N)[nH]n1 + 2 water, O: -110.5 | -107.8
CN(C)c1cc([N+](=O)[O-])[nH]n1 + chlorine, ClCl = CN(CCl)c1cc([N+](=O)[O-])[nH]n1 + hydrogen chloride, Cl: -32.4 | -31.6
CN(C)c1cc([N+](=O)[O-])[nH]n1 + chlorine, ClCl = CN(C)c1n[nH]c([N+](=O)[O-])c1Cl + hydrogen chloride, Cl: -21.9 | -21.1
CN(C)c1cc([N+](=O)[O-])[nH]n1 + nitric acid, O[N+](=O)[O-] = CN(C)c1n[nH]c([N+](=O)[O-])c1[N+](=O)[O-] + water, O: -16.2 | -14.9
C#Cc1oc(OC)cc1C(=O)O + hydrogen, [H][H] = C=Cc1oc(OC)cc1C(=O)O: -46.3 | -37.2
C#Cc1oc(OC)cc1C(=O)O + methanol, CO = C#Cc1oc(OC)cc1C(=O)OC + water, O: -5.1 | -3.9
C#Cc1oc(OC)cc1C(=O)O + chlorine, ClCl = C#Cc1oc(OC)c(Cl)c1C(=O)O + hydrogen chloride, Cl: -20.9 | -20.8
C#Cc1oc(OC)cc1C(=O)O + nitric acid, O[N+](=O)[O-] = C#Cc1oc(OC)c([N+](=O)[O-])c1C(=O)O + water, O: -20.9 | -19.1
C#Cc1oc(OC)cc1C(=O)O = C#Cc1ccc(OC)o1 + carbon dioxide, O=C=O: -5.2 | -15.8
C#Cc1oc(OC)cc1C(=O)O + chlorine, ClCl = C#Cc1oc(OCCl)cc1C(=O)O + hydrogen chloride, Cl: -28.1 | -27.4
C#Cc1oc(OC)cc1C(=O)O + methane, C = C#Cc1oc(OC)cc1C + formic acid, O=CO: 7.4 | 5.1